**Computed reaction energies (isolated molecules, 298.15 K, from a machine-learned potential, ±3 kJ/mol)**

reaction	heat of reaction (kJ/mol)	Gibbs energy of reaction (kJ/mol)
CSC1CC(Cl)(C(F)(F)F)C(=O)O1 + hydrogen chloride, Cl -> CSC1CC(C(F)(F)F)C(=O)O1 + chlorine, ClCl	94	91